Conformers (calculated, gas phase, atoms numbered as in the SMILES, hydrogens last, ±0.4 kJ/mol)

**CO[C@@]1(C)C[C@@]1(F)C(=O)Nc1ccccc1**

conformer: shape | ΔE (kJ/mol)
- 1: C1-O2-C3-C4 69°; C5-C6-C8-O9 21°; C6-C8-N10-C11 -179°; C8-N10-C11-C12 2° | 0.00
- 2: C1-O2-C3-C4 -87°; C5-C6-C8-O9 15°; C6-C8-N10-C11 178°; C8-N10-C11-C12 5° | 1.83
- 3: C1-O2-C3-C4 62°; C5-C6-C8-O9 -137°; C6-C8-N10-C11 180°; C8-N10-C11-C12 10°; hydrogen bond N10-H···O2 1.98 Å | 5.60

**CO[C@@]1(C)C[C@]1(F)C(=O)Nc1ccccc1**

- 1: C1-O2-C3-C4 65°; C5-C6-C8-O9 -25°; C6-C8-N10-C11 179°; C8-N10-C11-C12 -2° | 0.00
- 2: C1-O2-C3-C4 -74°; C5-C6-C8-O9 -22°; C6-C8-N10-C11 179°; C8-N10-C11-C12 3° | 4.80